Conformers, computed (isolated molecules, atoms numbered as in the SMILES, hydrogens last, machine-learned potential, ±0.1 kcal/mol)

C=C[C@H](N/C=C/c1ccc([N+](=O)[O-])cc1)N(C)C

| conformer | shape | ΔE (kcal/mol) |
| --- | --- | --- |
| 1 | C1-C2-C3-N4 -114°; C2-C3-N4-C5 75°; C3-N4-C5-C6 11°; C5-C6-C7-C8 167°; C9-C10-N11-O12 -179° | 0.00 |
| 2 | C1-C2-C3-N4 -130°; C2-C3-N4-C5 175°; C3-N4-C5-C6 -156°; C5-C6-C7-C8 -174°; C9-C10-N11-O12 180° | 0.03 |
| 3 | C1-C2-C3-N4 -131°; C2-C3-N4-C5 159°; C3-N4-C5-C6 16°; C5-C6-C7-C8 168°; C9-C10-N11-O12 180° | 0.15 |
| 4 | C1-C2-C3-N4 -111°; C2-C3-N4-C5 -64°; C3-N4-C5-C6 152°; C5-C6-C7-C8 -12°; C9-C10-N11-O12 -179° | 0.60 |
| 5 | C1-C2-C3-N4 148°; C2-C3-N4-C5 -50°; C3-N4-C5-C6 -158°; C5-C6-C7-C8 13°; C9-C10-N11-O12 0° | 1.09 |

C=C[C@H](N/C=C\c1ccc([N+](=O)[O-])cc1)N(C)C

| conformer | shape | ΔE (kcal/mol) |
| --- | --- | --- |
| 1 | C1-C2-C3-N4 -10°; C2-C3-N4-C5 89°; C3-N4-C5-C6 -157°; C5-C6-C7-C8 151°; C9-C10-N11-O12 -179° | 0.00 |
| 2 | C1-C2-C3-N4 -131°; C2-C3-N4-C5 172°; C3-N4-C5-C6 -158°; C5-C6-C7-C8 153°; C9-C10-N11-O12 1° | 0.45 |
| 3 | C1-C2-C3-N4 -109°; C2-C3-N4-C5 73°; C3-N4-C5-C6 -156°; C5-C6-C7-C8 -30°; C9-C10-N11-O12 0° | 0.70 |
| 4 | C1-C2-C3-N4 -112°; C2-C3-N4-C5 -65°; C3-N4-C5-C6 156°; C5-C6-C7-C8 -151°; C9-C10-N11-O12 0° | 1.17 |

C=C[C@H](N/C=C/c1ccc([N+](=O)[O-])cc1)[N+](=O)[O-]

| conformer | shape | ΔE (kcal/mol) |
| --- | --- | --- |
| 1 | C1-C2-C3-N4 -134°; C2-C3-N4-C5 178°; C3-N4-C5-C6 -8°; C5-C6-C7-C8 -162°; C9-C10-N11-O12 180° | 0.00 |
| 2 | C1-C2-C3-N4 -15°; C2-C3-N4-C5 167°; C3-N4-C5-C6 146°; C5-C6-C7-C8 -16°; C9-C10-N11-O12 -179° | 0.53 |
| 3 | C1-C2-C3-N4 -134°; C2-C3-N4-C5 173°; C3-N4-C5-C6 148°; C5-C6-C7-C8 -12°; C9-C10-N11-O12 1° | 1.33 |
| 4 | C1-C2-C3-N4 122°; C2-C3-N4-C5 -51°; C3-N4-C5-C6 -163°; C5-C6-C7-C8 164°; C9-C10-N11-O12 -1° | 2.49 |